Electron affinities of radicals (computed, gas phase, 298.15 K, machine-learned potential, ±0.4 kcal/mol)

radical: anion; electron affinity (kcal/mol)
- N#C[C](N)CC=O: N#C[C-](N)CC=O; 32.7
- N#CC([NH])CC=O: N#CC([NH-])CC=O; 48.1
- N#CC(N)[CH]C=O: N#CC(N)[CH-]C=O; 62.5
- N#C[C](N)CCc1ccccc1: N#C[C-](N)CCc1ccccc1; 24.6
- N#CC([NH])CCc1ccccc1: N#CC([NH-])CCc1ccccc1; 42.7